**Reaction enthalpies from bond strengths (calculated, gas phase, 298.15 K, bond dissociation enthalpies in kcal/mol, machine-learned potential, ±0.6 kcal/mol)**

CC(=O)OCNCc1ccccc1 + Cl -> CC(=O)OCNCc1ccc(Cl)cc1 + [H][H]
Broken: C-H in CC(=O)OCNCc1ccccc1 112.9, Cl-H in Cl 103.0
Formed: C-Cl in CC(=O)OCNCc1ccc(Cl)cc1 97.1, H-H in [H][H] 104.1
ΔH = 215.9 - 201.2 = 14.7 kcal/mol

CC(C)(C)CNCC1CC1 + O -> CC(C)(C)CNCO + C1CC1
Broken: C-C in CC(C)(C)CNCC1CC1 91.4, O-H in O 118.6
Formed: C-O in CC(C)(C)CNCO 91.5, C-H in C1CC1 108.7
ΔH = 210.0 - 200.2 = 9.8 kcal/mol